Bond dissociation enthalpies of NCCC(F)(F)F, computed (gas phase, 298.15 K, from a machine-learned potential, ±0.4 kcal/mol):

| bond | radicals formed | bond dissociation enthalpy (kcal/mol) |
| --- | --- | --- |
| C-N | [NH2] (amino radical) + [CH2]CC(F)(F)F | 86.0 |
| C-C | [CH2]N + [CH2]C(F)(F)F | 85.5 |
| C-C | [CH2]CN + F[C](F)F | 101.5 |
| C-F | NCC[C](F)F + [F] (fluorine atom) | 127.3 |
| N-H | [NH]CCC(F)(F)F + [H] (hydrogen atom) | 99.8 |
| C-H | N[CH]CC(F)(F)F + [H] (hydrogen atom) | 91.4 |
| C-H | NC[CH]C(F)(F)F + [H] (hydrogen atom) | 102.2 |